## Computed proton affinities (gas phase, 298.15 K, from a machine-learned potential, ±1.8 kJ/mol)

### C=C(C)C1C=N1

| ion formed | atom | proton affinity (kJ/mol) |
| --- | --- | --- |
| C=C(C)C1C=[NH+]1 | N | 826.7 |

### C=CC1C=N1

| ion formed | atom | proton affinity (kJ/mol) |
| --- | --- | --- |
| C=CC1C=[NH+]1 | N | 822.0 |

### CC#CC1C=N1

| ion formed | atom | proton affinity (kJ/mol) |
| --- | --- | --- |
| CC#CC1C=[NH+]1 | N | 819.9 |

### CC(=O)C1C=N1

| ion formed | atom | proton affinity (kJ/mol) |
| --- | --- | --- |
| CC(=[OH+])C1C=N1 | O | 828.2 |
| CC(=O)C1C=[NH+]1 | N | 795.2 |

### CC(=O)CC1C=N1

| ion formed | atom | proton affinity (kJ/mol) |
| --- | --- | --- |
| CC(=[OH+])CC1C=N1 | O | 855.1 |

### CC(=O)OC1C=N1

| ion formed | atom | proton affinity (kJ/mol) |
| --- | --- | --- |
| CC(=[OH+])OC1C=N1 | O | 827.6 |
| CC(=O)OC1C=[NH+]1 | N | 810.6 |
| CC(=O)[OH+]C1C=N1 | O | 737.9 |

### CC(C)C1C=N1

| ion formed | atom | proton affinity (kJ/mol) |
| --- | --- | --- |
| CC(C)C1C=[NH+]1 | N | 838.7 |

### COC(=O)C1C=N1

| ion formed | atom | proton affinity (kJ/mol) |
| --- | --- | --- |
| COC(=[OH+])C1C=N1 | O | 827.7 |
| COC(=O)C1C=[NH+]1 | N | 794.5 |
| C[OH+]C(=O)C1C=N1 | O | 743.6 |

### COc1ccc(C2C=N2)cc1

| ion formed | atom | proton affinity (kJ/mol) |
| --- | --- | --- |
| C[OH+]c1ccc(C2C=N2)cc1 | O | 788.8 |

### CS(=O)C1C=N1

| ion formed | atom | proton affinity (kJ/mol) |
| --- | --- | --- |
| CS(=[OH+])C1C=N1 | O | 870.6 |